# Reaction enthalpies from bond strengths, calculated (isolated molecules, 298.15 K, bond dissociation enthalpies in kcal/mol, ±0.5 kcal/mol)

NC(=O)C(=O)CCC=O + CCl → C + NC(=O)C(=O)CCC(=O)Cl: ΔH -15.8 kcal/mol
  broken: H-C in NC(=O)C(=O)CCC=O 90.2, C-Cl in CCl 83.6
  formed: H-C in C 104.7, C-Cl in NC(=O)C(=O)CCC(=O)Cl 84.9